Relaxed molecules: calculated positions (Å); atoms in no particular order

atom	x (Å)	y (Å)	z (Å)
C1	0.665	-1.842	-0.552
C2	0.333	-0.417	-0.207
H3	4.073	1.407	-1.259
H4	-0.192	-2.491	-0.379
C5	-1.610	0.876	0.710
O6	3.195	1.617	-0.920
N7	-0.965	-0.266	0.279
H8	1.503	-2.195	0.044
O9	-1.106	1.977	0.704
H10	0.969	-1.925	-1.592
H11	-3.537	-0.115	0.619
C12	1.184	0.620	-0.345
H13	-2.948	0.240	2.246
C14	-3.006	0.618	1.226
O15	3.072	-0.600	-1.194
H16	-3.551	1.555	1.230
H17	-1.503	-1.113	0.331
C18	2.539	0.435	-0.856
H19	0.882	1.617	-0.082

Bonds of each atom but hydrogen, with their lengths:
C1: C2 1.503, H4 1.089, H8 1.087, H10 1.087
C2: C1 1.503, N7 1.394, C12 1.349
C5: N7 1.381, O9 1.211, C14 1.511
O6: H3 0.964, C18 1.353
N7: C2 1.394, C5 1.381, H17 1.005
O9: C5 1.211
C12: C2 1.349, C18 1.460, H19 1.074
C14: C5 1.511, H11 1.090, H13 1.089, H16 1.084
O15: C18 1.212
C18: O6 1.353, C12 1.460, O15 1.212

Double bonds: C2=C12, C5=O9, O15=C18

SMILES: CC(=O)N/C(C)=C/C(=O)O

Atoms in the order of the SMILES: C14, C5, O9, N7, C2, C1, C12, C18, O15, O6

atom	x (Å)	y (Å)	z (Å)
N1	-2.082	-0.233	0.403
C2	1.671	-0.198	0.031
H3	-1.577	1.406	-1.123
H4	0.224	-1.068	1.314
C5	0.320	-0.177	0.695
O6	-2.847	0.654	0.118
F7	1.795	-1.329	-0.718
C8	-0.786	-0.133	-0.341
H9	-0.777	-1.049	-0.944
H10	1.856	0.655	-0.616
O11	-0.696	1.001	-1.126
F12	2.640	-0.239	0.980
H13	0.257	0.709	1.326

Bonds of each atom but hydrogen, with their lengths:
N1: O6 1.205, C8 1.498
C2: C5 1.506, F7 1.362, H10 1.086, F12 1.357
C5: C2 1.506, H4 1.089, C8 1.516, H13 1.090
O6: N1 1.205
F7: C2 1.362
C8: N1 1.498, C5 1.516, H9 1.097, O11 1.382
O11: H3 0.970, C8 1.382
F12: C2 1.357

Double bond: N1=O6

SMILES: O=N[C@@H](O)CC(F)F

Atoms in the order of the SMILES: O6, N1, C8, O11, C5, C2, F7, F12

atom	x (Å)	y (Å)	z (Å)
H1	1.535	0.668	-1.803
N2	0.525	1.855	0.728
C3	-1.338	-2.469	0.437
H4	1.914	1.199	2.126
C5	-0.071	1.508	-0.546
H6	-0.883	2.224	-0.718
C7	0.839	3.268	0.814
H8	-1.104	-5.813	0.540
H9	-2.721	-1.281	1.588
C10	-1.919	-1.213	0.866
H11	0.217	3.345	-2.533
H12	1.158	3.496	1.829
C13	-1.705	-3.715	0.892
C14	0.859	1.512	-1.721
H15	1.426	-0.019	0.941
H16	-0.051	3.859	0.593
S17	-0.063	-2.606	-0.723
C18	-1.561	0.014	0.469
C19	0.898	2.507	-2.605
H20	-2.020	0.910	0.864
C21	1.674	1.032	1.077
H22	1.636	3.572	0.123
O23	-0.598	0.192	-0.473
C24	-0.958	-4.770	0.309
H25	-2.487	-3.854	1.624
H26	2.564	1.269	0.479
C27	-0.031	-4.313	-0.583
H28	1.602	2.509	-3.424
H29	0.664	-4.889	-1.170

Bonds of each atom but hydrogen, with their lengths:
N2: C5 1.449, C7 1.450, C21 1.456
C3: C10 1.449, C13 1.376, S17 1.729
C5: N2 1.449, H6 1.096, C14 1.499, O23 1.419
C7: N2 1.450, H12 1.088, H16 1.091, H22 1.098
C10: C3 1.449, H9 1.081, C18 1.338
C13: C3 1.376, C24 1.418, H25 1.080
C14: H1 1.084, C5 1.499, C19 1.332
S17: C3 1.729, C27 1.713
C18: C10 1.338, H20 1.081, O23 1.359
C19: H11 1.082, C14 1.332, H28 1.080
C21: N2 1.456, H4 1.089, H15 1.088, H26 1.098
O23: C5 1.419, C18 1.359
C24: H8 1.078, C13 1.418, C27 1.365
C27: S17 1.713, C24 1.365, H29 1.077

Double bonds: C10=C18, C14=C19
Aromatic bonds: C3:C13, C3:S17, C13:C24, S17:C27, C24:C27

SMILES: C=C[C@@H](O/C=C\c1cccs1)N(C)C

Atoms in the order of the SMILES: C19, C14, C5, O23, C18, C10, C3, C13, C24, C27, S17, N2, C21, C7

atom	x (Å)	y (Å)	z (Å)
H1	-0.059	-2.908	1.981
C2	-2.166	-0.948	0.404
H3	0.571	-1.053	-1.352
H4	-2.750	-0.858	-0.530
C5	1.415	1.535	-0.500
H6	1.961	1.091	-1.335
H7	-0.272	-1.183	2.317
H8	2.122	1.819	0.278
H9	-0.655	1.015	-2.075
C10	-0.023	-1.911	1.550
H11	-0.087	0.868	0.922
C12	-0.863	-1.669	0.285
C13	0.212	0.647	-0.106
H14	-1.010	-2.579	-0.302
C15	0.334	-0.843	-0.307
H16	-1.676	1.711	-0.795
O17	-2.575	-0.445	1.425
H18	1.747	-2.397	0.343
H19	1.970	-0.882	1.238
H20	0.162	3.302	-0.205
C21	0.407	2.594	-0.995
C22	1.239	-1.524	0.747
H23	0.649	3.143	-1.902
C24	-0.653	1.476	-1.085

Bonds of each atom but hydrogen, with their lengths:
C2: H4 1.105, C12 1.494, O17 1.209
C5: H6 1.092, H8 1.089, C13 1.546, C21 1.544
C10: H1 1.087, H7 1.086, C12 1.538, C22 1.545
C12: C2 1.494, C10 1.538, H14 1.093, C15 1.570
C13: C5 1.546, H11 1.093, C15 1.508, C24 1.547
C15: H3 1.092, C12 1.570, C13 1.508, C22 1.547
O17: C2 1.209
C21: C5 1.544, H20 1.089, H23 1.087, C24 1.543
C22: C10 1.545, C15 1.547, H18 1.088, H19 1.090
C24: H9 1.092, C13 1.547, H16 1.089, C21 1.543

Double bond: C2=O17

SMILES: O=C[C@@H]1CC[C@@H]1C1CCC1

Atoms in the order of the SMILES: O17, C2, C12, C10, C22, C15, C13, C24, C21, C5